**Geometry (computed, gas phase, Å, at the energy minimum)**

24
C10H12FN
H -2.7346 -2.3928 -2.4930
C 2.0241 1.3532 2.1209
C -2.5413 -1.4204 -2.0500
C 0.7875 0.0638 -1.2529
C -0.6969 -0.1339 -1.4233
N -1.1035 -1.2377 -1.9137
C 1.2806 -0.9363 2.3796
H -3.0448 -1.3778 -1.0810
C 1.1638 0.1348 0.2075
H -1.0214 1.7918 -0.5133
H 1.0898 0.9901 -1.7465
H -2.1466 1.3957 -1.8216
H -2.3286 0.6353 -0.2496
H 0.5416 -1.8785 0.6028
F 2.1226 0.2784 4.2050
C -1.5941 0.9899 -0.9727
H 1.2925 -0.7677 -1.7416
H 1.8628 2.1603 0.1446
C 0.9587 -0.9754 1.0295
H 2.4397 2.2449 2.5658
H -2.9868 -0.6546 -2.6897
C 1.8084 0.2333 2.8988
H 1.1311 -1.7889 3.0251
C 1.6955 1.2924 0.7692
SMILES: C/N=C(\C)Cc1ccc(F)cc1

11
C3H6FN
C 0.9133 -0.4711 1.5674
H -0.1483 0.8687 -2.4866
N 0.1358 0.6662 -0.4468
C 0.0743 -0.2873 0.3565
H 1.5923 0.3674 1.6690
H -1.3636 -0.1769 -1.7212
H -1.4016 1.5818 -1.4889
H 0.2783 -0.5455 2.4486
H 1.4777 -1.3985 1.4861
C -0.7522 0.7148 -1.5951
F -0.8059 -1.3194 0.2111
SMILES: C/N=C(/C)F